Calculated reaction energies (gas phase, 298.15 K, ±3 kJ/mol):

| reaction | type | ΔH (kJ/mol) | Gibbs energy of reaction (kJ/mol) | log10 K |
| --- | --- | --- | --- | --- |
| Oc1ccnc(S)c1 + ClCl (chlorine) -> Oc1cc(S)nc(Cl)c1 + Cl (hydrogen chloride) | chlorination of the aromatic ring | -127 | -125 | 21.8 |
| Oc1ccnc(S)c1 + ClCl (chlorine) -> Oc1cc(S)ncc1Cl + Cl (hydrogen chloride) | chlorination of the aromatic ring | -123 | -120 | 21.0 |
| Oc1ccnc(S)c1 + O[N+](=O)[O-] (nitric acid) -> O=[N+]([O-])c1cc(O)cc(S)n1 + O (water) | nitration of the aromatic ring with nitric acid | -118 | -112 | 19.7 |
| Oc1ccnc(S)c1 + O[N+](=O)[O-] (nitric acid) -> O=[N+]([O-])c1c(O)ccnc1S + O (water) | nitration of the aromatic ring with nitric acid | -125 | -115 | 20.2 |
| CC(=O)NCC(CCF)N(C)C + O (water) -> CC(=O)O (acetic acid) + CN(C)C(CN)CCF | hydrolysis of the C(=O)-N bond | 32 | 28 | -5.0 |
| CC(=O)NCC(CCF)N(C)C + ClCl (chlorine) -> CN(C)C(CCF)CNC(=O)CCl + Cl (hydrogen chloride) | chlorination of a saturated carbon | -110 | -105 | 18.4 |
| CC(=O)NCC(CCF)N(C)C + ClCl (chlorine) -> CC(=O)NCC(Cl)(CCF)N(C)C + Cl (hydrogen chloride) | chlorination of a saturated carbon | -152 | -145 | 25.4 |
| CC(=O)NCC(CCF)N(C)C + C (methane) -> CC(=O)NCC(C)N(C)C + CCF | exchange of groups with methane | 6 | -3 | 0.6 |
| CC(=O)Nc1cc(-c2ccccc2)cc(F)n1 + C (methane) -> CC (ethane) + O=CNc1cc(-c2ccccc2)cc(F)n1 | exchange of groups with methane | 38 | 37 | -6.5 |
| CC(=O)Nc1cc(-c2ccccc2)cc(F)n1 + O[N+](=O)[O-] (nitric acid) -> CC(=O)Nc1cc(-c2ccc([N+](=O)[O-])cc2)cc(F)n1 + O (water) | nitration of the aromatic ring with nitric acid | -125 | -118 | 20.7 |
| CC(=O)Nc1cc(-c2ccccc2)cc(F)n1 + ClCl (chlorine) -> O=C(CCl)Nc1cc(-c2ccccc2)cc(F)n1 + Cl (hydrogen chloride) | chlorination of a saturated carbon | -109 | -103 | 18.1 |
| CC(=O)Nc1cc(-c2ccccc2)cc(F)n1 + O[N+](=O)[O-] (nitric acid) -> CC(=O)Nc1nc(F)cc(-c2ccccc2)c1[N+](=O)[O-] + O (water) | nitration of the aromatic ring with nitric acid | -80 | -70 | 12.3 |
| C=C(C)C=C=CCC#N + BrBr (bromine) -> C=C(C)C(Br)C(Br)=CCC#N | addition of bromine to the C=C bond | -143 | -93 | 16.2 |
| C=C(C)C=C=CCC#N + C (methane) -> C=C=CC(=C)C + CCC#N | exchange of groups with methane | 10 | 3 | -0.4 |
| C=C(C)C=C=CCC#N + O (water) -> C=C(C)C=C=CCC(N)=O | addition of water to the C≡N bond | -75 | -30 | 5.2 |
| C=C(C)C=C=CCC#N + ClCl (chlorine) -> C=C(C=C=CCC#N)CCl + Cl (hydrogen chloride) | chlorination of a saturated carbon | -113 | -110 | 19.4 |